Calculated isomers (isolated molecules, 298.15 K, from a machine-learned potential, ±0.9 kJ/mol)

C8H13ClO2

isomer: ΔH relative to the lowest isomer listed (kJ/mol)
- CC(C)(C)[C@H]1COC(=O)[C@@H]1Cl: 0.0
- CC(C)(C)[C@H]1COC(=O)[C@H]1Cl: 8.7

C10H18OS2

- C=C[C@H](S/C=C/C(C)(C)C)[S@@](C)=O: 0.0
- C=C[C@H](S/C=C/C(C)(C)C)[S@](C)=O: 1.3
- C=C[C@H](S/C=C\C(C)(C)C)[S@](C)=O: 9.9
- C=C[C@H](S/C=C\C(C)(C)C)[S@@](C)=O: 11.9